**Tautomers, calculated (gas phase, 298.15 K, ±0.019 eV)**

tautomer A                    tautomer B                    ΔH (A to B) (eV)  ΔG (A to B) (eV)  B at equilibrium (%)
NC(=O)C1CCCC(S)C1             N=C(O)C1CCCC(S)C1             0.595             0.641             <1
NC(=O)C1CCCC(S)C1             NC(O)=C1CCCC(S)C1             1.030             1.032             <1
Nc1ccc(Br)cn1                 N=c1ccc(Br)c[nH]1             0.659             0.656             <1
CC(O)=Cc1ccco1                C=C(O)Cc1ccco1                0.372             0.366             <1
CC(O)=Cc1ccco1                CC(=O)Cc1ccco1                -0.140            -0.183            >99
CC(=O)C(O)C(N)=O              CC(O)=C(O)C(=N)O              0.960             0.980             <1
CC(=O)C(O)C(N)=O              CC(=O)C(O)C(=N)O              0.618             0.630             <1
CC(=O)C(O)C(N)=O              CC(=O)C(O)=C(N)O              0.447             0.466             <1
CC(=O)C(O)C(N)=O              CC(O)C(=O)C(N)=O              0.253             0.250             <1
C#Cc1oc(N)cc1C=C              C#CC1=C(C=C)CC(=N)O1          0.138             0.152             <1
O=CNC(=O)Nc1ccc(C(F)(F)F)cc1  O=CN=C(O)Nc1ccc(C(F)(F)F)cc1  0.556             0.567             <1
O=CNC(=O)Nc1ccc(C(F)(F)F)cc1  O=CNC(O)=Nc1ccc(C(F)(F)F)cc1  0.672             0.667             <1
O=CNC(=O)Nc1ccc(C(F)(F)F)cc1  OC=NC(O)=Nc1ccc(C(F)(F)F)cc1  0.975             0.978             <1
O=CNC(=O)Nc1ccc(C(F)(F)F)cc1  O=C(N=CO)Nc1ccc(C(F)(F)F)cc1  0.373             0.380             <1